# Conformers of O=Cc1ccc(Cc2ccccc2)cc1 (calculated, gas phase, atoms numbered as in the SMILES, hydrogens last, from a machine-learned potential, ±0.1 kcal/mol)

| conformer | shape | energy above the lowest (kcal/mol) |
| --- | --- | --- |
| 1 | O1-C2-C3-C4 180°; C5-C6-C7-C8 126°; C6-C7-C8-C9 -55° | 0.00 |
| 2 | O1-C2-C3-C4 0°; C5-C6-C7-C8 -52°; C6-C7-C8-C9 -69° | 0.02 |
| 3 | O1-C2-C3-C4 0°; C5-C6-C7-C8 116°; C6-C7-C8-C9 114° | 0.06 |